Enthalpies of homolysis (computed, gas phase, 298.15 K, some bonds left out, from a machine-learned potential, ±0.02 eV)

NC(=O)c1ccc2c(N)c[nH]c2c1:

| bond | radicals formed | enthalpy of homolysis (eV) |
| --- | --- | --- |
| N-H | NC(=O)c1ccc2c(c1)[N]C=C2N + [H] (hydrogen atom) | 3.498 |
| N-H | [NH]c1c[nH]c2cc(C(N)=O)ccc12 + [H] (hydrogen atom) | 3.632 |
| C-N | [NH2] (amino radical) + Nc1c[nH]c2cc([C]=O)ccc12 | 4.219 |
| C-C | N[C]=O + Nc1c[nH]c2c[c]ccc12 | 4.424 |
| C-N | NC(=O)c1ccc2[c]c[nH]c2c1 + [NH2] (amino radical) | 4.626 |
| N-H | [NH]C(=O)c1ccc2c(N)c[nH]c2c1 + [H] (hydrogen atom) | 4.766 |
| C-H | NC(=O)c1ccc2c(N)[c][nH]c2c1 + [H] (hydrogen atom) | 4.820 |
| C-H | NC(=O)c1[c]cc2c(N)c[nH]c2c1 + [H] (hydrogen atom) | 4.822 |
| C-H | NC(=O)c1[c]c2[nH]cc(N)c2cc1 + [H] (hydrogen atom) | 4.880 |
| C-H | NC(=O)c1c[c]c2c(N)c[nH]c2c1 + [H] (hydrogen atom) | 4.904 |

C=CCC(=O)c1cccc(-c2ccccc2)c1:

| bond | radicals formed | enthalpy of homolysis (eV) |
| --- | --- | --- |
| C-C | [CH2]C=C (allyl radical) + O=[C]c1cccc(-c2ccccc2)c1 | 2.994 |
| C-H | C=C[CH]C(=O)c1cccc(-c2ccccc2)c1 + [H] (hydrogen atom) | 3.497 |
| C-C | [CH]=C (vinyl radical) + [CH2]C(=O)c1cccc(-c2ccccc2)c1 | 4.094 |
| C-C | C=CC[C]=O + [c]1cccc(-c2ccccc2)c1 | 4.241 |
| C-H | C=[C]CC(=O)c1cccc(-c2ccccc2)c1 + [H] (hydrogen atom) | 4.679 |
| C-H | [CH]=CCC(=O)c1cccc(-c2ccccc2)c1 + [H] (hydrogen atom) | 4.820 |
| C-H | C=CCC(=O)c1[c]c(-c2ccccc2)ccc1 + [H] (hydrogen atom) | 4.827 |
| C-H | C=CCC(=O)c1[c]ccc(-c2ccccc2)c1 + [H] (hydrogen atom) | 4.857 |
| C-H | C=CCC(=O)c1cccc(-c2[c]cccc2)c1 + [H] (hydrogen atom) | 4.875 |
| C-H | C=CCC(=O)c1cccc(-c2c[c]ccc2)c1 + [H] (hydrogen atom) | 4.884 |
| C-H | C=CCC(=O)c1c[c]cc(-c2ccccc2)c1 + [H] (hydrogen atom) | 4.884 |
| C-H | C=CCC(=O)c1cc[c]c(-c2ccccc2)c1 + [H] (hydrogen atom) | 4.885 |
| C-H | C=CCC(=O)c1cccc(-c2cc[c]cc2)c1 + [H] (hydrogen atom) | 4.901 |
| C-C | C=CCC(=O)c1c[c]ccc1 + [c]1ccccc1 (phenyl radical) | 5.121 |

OCCCc1cccc(Cl)c1:

| bond | radicals formed | enthalpy of homolysis (eV) |
| --- | --- | --- |
| C-C | [CH2]CO + [CH2]c1cccc(Cl)c1 | 3.406 |
| C-C | [CH2]O + [CH2]Cc1cccc(Cl)c1 | 3.804 |
| C-H | OCC[CH]c1cccc(Cl)c1 + [H] (hydrogen atom) | 3.869 |
| C-O | [OH] (hydroxyl radical) + [CH2]CCc1cccc(Cl)c1 | 4.119 |
| C-H | O[CH]CCc1cccc(Cl)c1 + [H] (hydrogen atom) | 4.127 |
| C-Cl | OCCCc1c[c]ccc1 + [Cl] (chlorine atom) | 4.210 |
| C-H | OC[CH]Cc1cccc(Cl)c1 + [H] (hydrogen atom) | 4.354 |
| C-C | [CH2]CCO + Clc1c[c]ccc1 | 4.514 |
| O-H | [O]CCCc1cccc(Cl)c1 + [H] (hydrogen atom) | 4.558 |
| C-H | OCCCc1c[c]cc(Cl)c1 + [H] (hydrogen atom) | 4.885 |
| C-H | OCCCc1[c]ccc(Cl)c1 + [H] (hydrogen atom) | 4.906 |
| C-H | OCCCc1[c]c(Cl)ccc1 + [H] (hydrogen atom) | 4.954 |
| C-H | OCCCc1cc[c]c(Cl)c1 + [H] (hydrogen atom) | 4.972 |

CS(=O)(=O)c1c(F)cnc(C(=O)Nc2ccccn2)c1C(N)=O:

| bond | radicals formed | enthalpy of homolysis (eV) |
| --- | --- | --- |
| C-S | [CH3] (methyl radical) + NC(=O)c1c(C(=O)Nc2ccccn2)ncc(F)c1[S](=O)=O | 3.141 |
| C-S | C[S](=O)=O + NC(=O)c1[c]c(F)cnc1C(=O)Nc1ccccn1 | 3.322 |
| C-N | CS(=O)(=O)c1c(F)cnc(C(=O)Nc2ccccn2)c1[C]=O + [NH2] (amino radical) | 3.912 |
| C-N | CS(=O)(=O)c1c(F)cnc([C]=O)c1C(N)=O + [NH]c1ccccn1 | 4.007 |
| C-C | CS(=O)(=O)c1[c]c(C(=O)Nc2ccccn2)ncc1F + N[C]=O | 4.173 |
| C-C | CS(=O)(=O)c1c(C(N)=O)[c]ncc1F + O=[C]Nc1ccccn1 | 4.221 |
| N-H | CS(=O)(=O)c1c(F)cnc(C(=O)[N]c2ccccn2)c1C(N)=O + [H] (hydrogen atom) | 4.452 |
| C-H | [CH2]S(=O)(=O)c1c(F)cnc(C(=O)Nc2ccccn2)c1C(N)=O + [H] (hydrogen atom) | 4.526 |
| C-H | CS(=O)(=O)c1c(F)cnc(C(=O)Nc2ccc[c]n2)c1C(N)=O + [H] (hydrogen atom) | 4.684 |
| C-H | CS(=O)(=O)c1c(F)[c]nc(C(=O)Nc2ccccn2)c1C(N)=O + [H] (hydrogen atom) | 4.746 |
| N-H | CS(=O)(=O)c1c(F)cnc(C(=O)Nc2ccccn2)c1C([NH])=O + [H] (hydrogen atom) | 4.828 |
| C-H | CS(=O)(=O)c1c(F)cnc(C(=O)Nc2c[c]ccn2)c1C(N)=O + [H] (hydrogen atom) | 4.875 |
| C-H | CS(=O)(=O)c1c(F)cnc(C(=O)Nc2[c]cccn2)c1C(N)=O + [H] (hydrogen atom) | 4.950 |
| C-H | CS(=O)(=O)c1c(F)cnc(C(=O)Nc2cc[c]cn2)c1C(N)=O + [H] (hydrogen atom) | 4.959 |
| C-N | CS(=O)(=O)c1c(F)cnc(C([NH])=O)c1C(N)=O + [c]1ccccn1 | 4.984 |
| C-F | CS(=O)(=O)c1[c]cnc(C(=O)Nc2ccccn2)c1C(N)=O + [F] (fluorine atom) | 5.267 |

CN(CB(O)O)[N+](=O)[O-]:

| bond | radicals formed | enthalpy of homolysis (eV) |
| --- | --- | --- |
| N-N | C[N]CB(O)O + O=[N+][O-] | 1.954 |
| C-N | C[N][N+](=O)[O-] + [CH2]B(O)O | 3.480 |
| C-N | [CH3] (methyl radical) + O=[N+]([O-])[N]CB(O)O | 3.687 |
| C-H | CN([CH]B(O)O)[N+](=O)[O-] + [H] (hydrogen atom) | 3.919 |
| C-H | [CH2]N(CB(O)O)[N+](=O)[O-] + [H] (hydrogen atom) | 4.015 |
| C-B | [CH2]N(C)[N+](=O)[O-] + O[B]O | 4.150 |
| O-H | CN(CB([O])O)[N+](=O)[O-] + [H] (hydrogen atom) | 4.961 |

C=Cc1cccc(OCO)c1:

| bond | radicals formed | enthalpy of homolysis (eV) |
| --- | --- | --- |
| C-O | C=Cc1cccc([O])c1 + [CH2]O | 3.048 |
| C-H | C=Cc1cccc(O[CH]O)c1 + [H] (hydrogen atom) | 4.193 |
| C-O | [CH2]Oc1cccc(C=C)c1 + [OH] (hydroxyl radical) | 4.256 |
| C-O | C=Cc1c[c]ccc1 + [O]CO | 4.339 |
| C-H | C=[C]c1cccc(OCO)c1 + [H] (hydrogen atom) | 4.489 |
| O-H | C=Cc1cccc(OC[O])c1 + [H] (hydrogen atom) | 4.588 |
| C-H | [CH]=Cc1cccc(OCO)c1 + [H] (hydrogen atom) | 4.824 |
| C-H | C=Cc1c[c]cc(OCO)c1 + [H] (hydrogen atom) | 4.886 |
| C-H | C=Cc1[c]c(OCO)ccc1 + [H] (hydrogen atom) | 4.894 |
| C-H | C=Cc1[c]ccc(OCO)c1 + [H] (hydrogen atom) | 4.912 |
| C-H | C=Cc1cc[c]c(OCO)c1 + [H] (hydrogen atom) | 4.913 |
| C-C | [CH]=C (vinyl radical) + OCOc1c[c]ccc1 | 5.024 |